(CdSe)5 clusters by shape (±1.7 kJ/mol), calculated:

shape,neighbours per atom,length × width × height (Å),energy above the lowest (kJ/mol)
flat ring,2.0,7.8 × 7.5 × 0.0,30
irregular,2.8,5.1 × 4.1 × 3.9,0

Lowest (Å):
Se 1.639 -0.859 0.376
Se 0.574 2.032 -2.426
Cd 2.039 1.673 -0.317
Cd 0.874 -0.570 -2.106
Se 3.015 -1.116 -3.548
Se 4.509 3.137 -4.628
Se 4.697 1.663 -0.067
Cd 3.811 -0.621 -1.130
Cd 4.999 2.689 -2.301
Cd 2.700 1.499 -3.934